Acidities (computed, gas phase, 298.15 K, from a machine-learned potential, ±0.5 kcal/mol)

**NCc1ccc(CO)cc1**

ion formed: atom, deprotonation enthalpy (kcal/mol)
NCc1ccc(C[O-])cc1: O, 367.6
[NH-]Cc1ccc(CO)cc1: N, 388.0

**NCc1ccc(O)cc1**

NCc1ccc([O-])cc1: O, 346.6
[NH-]Cc1ccc(O)cc1: N, 389.9

**NCc1ccc(O[N+](=O)[O-])cc1**

[NH-]Cc1ccc(O[N+](=O)[O-])cc1: N, 383.4

**Nc1ccc(Br)cc1**

[NH-]c1ccc(Br)cc1: N, 360.3

**Nc1ccc(C(=O)OO)cc1**

[NH-]c1ccc(C(=O)OO)cc1: N, 346.1
Nc1ccc(C(=O)O[O-])cc1: O, 358.9

**Nc1ccc(C2CO2)cc1 ((4-aminophenyl)oxirane)**

[NH-]c1ccc(C2CO2)cc1: N, 362.6

**Nc1ccc(C=O)cc1**

[NH-]c1ccc(C=O)cc1: N, 349.2

**Nc1ccc(CC(=O)O)cc1**

Nc1ccc(CC(=O)[O-])cc1: O, 343.1
Nc1ccc([CH-]C(=O)O)cc1: C, 354.1
[NH-]c1ccc(CC(=O)O)cc1: N, 356.6

**Nc1ccc(CF)cc1**

[NH-]c1ccc(CF)cc1: N, 360.2

**Nc1ccc(CO)cc1**

[NH-]c1ccc(CO)cc1: N, 361.4
Nc1ccc(C[O-])cc1: O, 372.0

**Nc1ccc(Cl)cc1**

[NH-]c1ccc(Cl)cc1: N, 361.3